Bond lengths and angles of S[C@@H]1CCC[C@H](/N=C/C2CNNC2)C1 (calculated, isolated molecules, atoms numbered as in the SMILES, hydrogens last)

| bond | length (Å) |
| --- | --- |
| S1-C2 | 1.817 |
| C2-C3 | 1.524 |
| C3-C4 | 1.526 |
| C4-C5 | 1.524 |
| C5-C6 | 1.524 |
| C6-N7 | 1.453 |
| N7=C8 | 1.268 |
| C8-C9 | 1.493 |
| C9-C10 | 1.558 |
| C10-N11 | 1.463 |
| N11-N12 | 1.439 |
| N12-C13 | 1.464 |
| C6-C14 | 1.527 |
| C14-C2 | 1.523 |
| C13-C9 | 1.540 |
| S1-H15 | 1.339 |
| C2-H16 | 1.094 |
| C3-H17 | 1.090 |
| C3-H18 | 1.095 |
| C4-H19 | 1.094 |
| C4-H20 | 1.091 |
| C5-H21 | 1.091 |
| C5-H22 | 1.093 |
| C6-H23 | 1.102 |
| C8-H24 | 1.099 |
| C9-H25 | 1.088 |
| C10-H26 | 1.089 |
| C10-H27 | 1.087 |
| N11-H28 | 1.023 |
| N12-H29 | 1.011 |
| C13-H30 | 1.089 |
| C13-H31 | 1.097 |
| C14-H32 | 1.090 |
| C14-H33 | 1.094 |

| angle | value (degrees) |
| --- | --- |
| S1-C2-C3 | 112.4 |
| S1-C2-C14 | 111.9 |
| C3-C2-C14 | 111.2 |
| C2-C3-C4 | 110.8 |
| C3-C4-C5 | 111.3 |
| C4-C5-C6 | 111.0 |
| C5-C6-N7 | 109.5 |
| C5-C6-C14 | 110.5 |
| N7-C6-C14 | 108.8 |
| C6-N7-C8 | 117.3 |
| N7-C8-C9 | 122.3 |
| C8-C9-C10 | 111.3 |
| C8-C9-C13 | 111.9 |
| C10-C9-C13 | 101.9 |